Bond lengths and angles (calculated, gas phase, atoms numbered as in the SMILES, hydrogens last)

**CC(C)[C@H]1CC(=O)N(C#N)C1**

| bond | length (Å) |
| --- | --- |
| C1-C2 | 1.524 |
| C2-C3 | 1.524 |
| C2-C4 | 1.524 |
| C4-C5 | 1.530 |
| C5-C6 | 1.512 |
| C6=O7 | 1.199 |
| C6-N8 | 1.401 |
| N8-C9 | 1.339 |
| C9#N10 | 1.160 |
| N8-C11 | 1.463 |
| C11-C4 | 1.535 |
| C1-H12 | 1.089 |
| C1-H13 | 1.090 |
| C1-H14 | 1.092 |
| C2-H15 | 1.096 |
| C3-H16 | 1.089 |
| C3-H17 | 1.089 |
| C3-H18 | 1.092 |
| C4-H19 | 1.094 |
| C5-H20 | 1.094 |
| C5-H21 | 1.086 |
| C11-H22 | 1.087 |
| C11-H23 | 1.093 |

| angle | value (degrees) |
| --- | --- |
| C1-C2-C3 | 110.5 |
| C1-C2-C4 | 111.0 |
| C3-C2-C4 | 110.9 |
| C2-C4-C5 | 114.9 |
| C2-C4-C11 | 113.3 |
| C5-C4-C11 | 103.5 |
| C4-C5-C6 | 105.3 |
| C5-C6-O7 | 129.3 |
| C5-C6-N8 | 106.0 |
| O7-C6-N8 | 124.7 |
| C6-N8-C9 | 122.8 |
| C6-N8-C11 | 113.6 |
| C9-N8-C11 | 122.9 |
| N8-C9-N10 | 177.9 |

**CC(C)[C@H]1CC(=O)N(C(C)C)C1**

| bond | length (Å) |
| --- | --- |
| C1-C2 | 1.524 |
| C2-C3 | 1.524 |
| C2-C4 | 1.524 |
| C4-C5 | 1.529 |
| C5-C6 | 1.516 |
| C6=O7 | 1.217 |
| C6-N8 | 1.365 |
| N8-C9 | 1.455 |
| C9-C10 | 1.520 |
| C9-C11 | 1.524 |
| N8-C12 | 1.451 |
| C12-C4 | 1.536 |
| C1-H13 | 1.092 |
| C1-H14 | 1.090 |
| C1-H15 | 1.089 |
| C2-H16 | 1.096 |
| C3-H17 | 1.092 |
| C3-H18 | 1.089 |
| C3-H19 | 1.090 |
| C4-H20 | 1.095 |
| C5-H21 | 1.094 |
| C5-H22 | 1.086 |
| C9-H23 | 1.090 |
| C10-H24 | 1.091 |
| C10-H25 | 1.089 |
| C10-H26 | 1.089 |
| C11-H27 | 1.091 |
| C11-H28 | 1.089 |
| C11-H29 | 1.089 |
| C12-H30 | 1.089 |
| C12-H31 | 1.098 |

| angle | value (degrees) |
| --- | --- |
| C1-C2-C3 | 110.4 |
| C1-C2-C4 | 111.2 |
| C3-C2-C4 | 110.9 |
| C2-C4-C5 | 115.0 |
| C2-C4-C12 | 113.7 |
| C5-C4-C12 | 102.9 |
| C4-C5-C6 | 104.7 |
| C5-C6-O7 | 126.7 |
| C5-C6-N8 | 107.7 |
| O7-C6-N8 | 125.6 |
| C6-N8-C9 | 121.0 |
| C6-N8-C12 | 112.8 |
| C9-N8-C12 | 123.6 |
| N8-C9-C10 | 111.1 |